Bonds broken and formed (calculated, isolated molecules, 298.15 K, bond dissociation enthalpies in kJ/mol, ±2 kJ/mol):

C#CCCC(=N)C#CC + Cl → C#CCCCl + CC#CC=N: ΔH 49 kJ/mol
  broken: C-C in C#CCCC(=N)C#CC 362, Cl-H in Cl 431
  formed: C-Cl in C#CCCCl 356, C-H in CC#CC=N 388

CC(=O)OCC(=O)NO + Cl → CC(=O)OCC(=O)Cl + NO: ΔH 53 kJ/mol
  broken: C-N in CC(=O)OCC(=O)NO 329, Cl-H in Cl 431
  formed: C-Cl in CC(=O)OCC(=O)Cl 352, N-H in NO 355

CCNc1nnsn1 + F → CCF + Nc1nnsn1: ΔH 27 kJ/mol
  broken: C-N in CCNc1nnsn1 344, F-H in F 570
  formed: C-F in CCF 473, N-H in Nc1nnsn1 414